Reaction enthalpies from bond strengths (computed, gas phase, 298.15 K, bond dissociation enthalpies in kcal/mol, ±0.5 kcal/mol)

CC(=O)c1cnnnc1 + hydrogen sulfide (S) → CC(=O)S + c1cnnnc1: ΔH -0.6 kcal/mol
  broken: C-C in CC(=O)c1cnnnc1 93.8, S-H in hydrogen sulfide (S) 90.9
  formed: C-S in CC(=O)S 74.1, C-H in c1cnnnc1 111.2